Calculated molecules in contact (gas phase, best geometry found, against the relaxed molecules far apart, ±0.4 kJ/mol):

pair                                         interaction energy (kJ/mol)
CNC (dimethylamine) with CBr (bromomethane)  -17

15
CNC and CBr, interaction energy -17 kJ/mol
C 1.336 0.682 1.554
N 0.546 0.178 0.443
C 0.918 0.812 -0.812
H 1.083 0.140 2.462
H 1.100 1.735 1.713
H 2.419 0.604 1.388
H 0.688 -0.820 0.355
H 0.373 0.349 -1.632
H 1.992 0.747 -1.030
H 0.649 1.868 -0.774
C -2.344 -1.118 -0.670
Br -1.130 -2.501 -1.286
H -2.767 -0.648 -1.549
H -1.753 -0.425 -0.082
H -3.110 -1.603 -0.079